Computed bonds broken and formed (isolated molecules, 298.15 K, bond dissociation enthalpies in kJ/mol, machine-learned potential, ±2 kJ/mol)

O=C(O)Cc1ccccc1 (carboxymethylbenzene) + CCl (chloromethane) → CCC(=O)O (propionic acid) + Clc1ccccc1 (chlorobenzene): ΔH -9.0 kJ/mol
  broken: C-C in O=C(O)Cc1ccccc1 (carboxymethylbenzene) 409.5, C-Cl in CCl (chloromethane) 349.7
  formed: C-C in CCC(=O)O (propionic acid) 362.8, C-Cl in Clc1ccccc1 (chlorobenzene) 405.4

O=Cc1ccccc1 (benzaldehyde) + S (hydrogen sulfide) → O=Cc1ccc(S)cc1 + [H][H] (hydrogen): ΔH 48.2 kJ/mol
  broken: C-H in O=Cc1ccccc1 (benzaldehyde) 472.1, S-H in S (hydrogen sulfide) 380.5
  formed: C-S in O=Cc1ccc(S)cc1 369.0, H-H in [H][H] (hydrogen) 435.4

c1ccc(-c2ccccc2)cc1 (biphenyl) + O (water) → Oc1ccc(-c2ccccc2)cc1 + [H][H] (hydrogen): ΔH 66.8 kJ/mol
  broken: C-H in c1ccc(-c2ccccc2)cc1 (biphenyl) 472.7, O-H in O (water) 496.4
  formed: C-O in Oc1ccc(-c2ccccc2)cc1 466.9, H-H in [H][H] (hydrogen) 435.4

c1ccc(-c2cccs2)cc1 ((2-thienyl)benzene) + O (water) → Oc1ccc(-c2ccccc2)s1 + [H][H] (hydrogen): ΔH 89.4 kJ/mol
  broken: C-H in c1ccc(-c2cccs2)cc1 ((2-thienyl)benzene) 490.8, O-H in O (water) 496.4
  formed: C-O in Oc1ccc(-c2ccccc2)s1 462.4, H-H in [H][H] (hydrogen) 435.4